Reaction energies (computed, isolated molecules, 298.15 K, from a machine-learned potential, ±0.7 kcal/mol):

| reaction | type | reaction enthalpy (kcal/mol) | Gibbs energy of reaction (kcal/mol) | log10 K |
| --- | --- | --- | --- | --- |
| C=CNC(C=C)C(Cl)OC + hydrogen chloride (Cl) ⇌ C=CNC(C=C)COC + chlorine (ClCl) | reverse of the chlorination of a saturated carbon | 32.3 | 32.1 | -23.5 |
| C=CC(COC)NCCCl ⇌ C=CNC(C=C)COC + hydrogen chloride (Cl) | reverse of the addition of hydrogen chloride to the C=C bond | 8.7 | -1.0 | 0.7 |
| C=CNC(CC)COC ⇌ C=CNC(C=C)COC + hydrogen ([H][H]) | reverse of the hydrogenation of the C=C bond | 30.3 | 21.9 | -16.1 |
| C=CNC(COC)C(Br)CBr ⇌ C=CNC(C=C)COC + bromine (BrBr) | reverse of the addition of bromine to the C=C bond | 28.7 | 17.3 | -12.6 |
| C=CC(COC)NC1CC=CCC1 ⇌ C=CNC(C=C)COC + 1,3-butadiene (C=CC=C) | reverse of the Diels-Alder reaction with 1,3-butadiene | 33.3 | 18.8 | -13.8 |
| C=CC(COC)NCC ⇌ C=CNC(C=C)COC + hydrogen ([H][H]) | reverse of the hydrogenation of the C=C bond | 25.0 | 16.9 | -12.4 |
| C=CC(COC)NC(C)Br ⇌ C=CNC(C=C)COC + hydrogen bromide (Br) | reverse of the addition of hydrogen bromide to the C=C bond | 18.0 | 7.4 | -5.4 |
| C=CNC(CCO)COC ⇌ C=CNC(C=C)COC + water (O) | reverse of the addition of water to the C=C bond | 9.1 | -1.9 | 1.4 |
| Cc1cccc(C(O)CN(C)C)c1 ⇌ Cc1cccc(C(=O)CN(C)C)c1 + hydrogen ([H][H]) | reverse of the hydrogenation of the C=O bond | 16.0 | 7.1 | -5.2 |
| CCN(C)C + Cc1cccc(C=O)c1 ⇌ Cc1cccc(C(=O)CN(C)C)c1 + methane (C) | reverse of the exchange of groups with methane | -7.2 | -4.7 | 3.4 |
| CN=C(CN(C)C)c1cccc(C)c1 + water (O) ⇌ Cc1cccc(C(=O)CN(C)C)c1 + methylamine (CN) | reverse of the imine formation with methylamine | -0.3 | -1.5 | 1.1 |
| Cc1ccc([N+](=O)[O-])c(C(=O)CN(C)C)c1 + water (O) ⇌ Cc1cccc(C(=O)CN(C)C)c1 + nitric acid (O[N+](=O)[O-]) | reverse of the nitration of the aromatic ring with nitric acid | 28.5 | 26.3 | -19.3 |
| CN(C)CC(=O)c1cccc(CCl)c1 + hydrogen chloride (Cl) ⇌ Cc1cccc(C(=O)CN(C)C)c1 + chlorine (ClCl) | reverse of the chlorination of a saturated carbon | 27.2 | 26.0 | -19.1 |
| Cc1cccc(C(=O)CN(C)CCl)c1 + hydrogen chloride (Cl) ⇌ Cc1cccc(C(=O)CN(C)C)c1 + chlorine (ClCl) | reverse of the chlorination of a saturated carbon | 34.0 | 33.4 | -24.5 |
| Cc1ccc(Cl)c(C(=O)CN(C)C)c1 + hydrogen chloride (Cl) ⇌ Cc1cccc(C(=O)CN(C)C)c1 + chlorine (ClCl) | reverse of the chlorination of the aromatic ring | 26.4 | 25.6 | -18.8 |
| Cc1cc(C(=O)CN(C)C)cc([N+](=O)[O-])c1 + water (O) ⇌ Cc1cccc(C(=O)CN(C)C)c1 + nitric acid (O[N+](=O)[O-]) | reverse of the nitration of the aromatic ring with nitric acid | 30.7 | 29.3 | -21.5 |
| CSc1cnc(Cl)cc1O + hydrogen chloride (Cl) ⇌ CSc1cnccc1O + chlorine (ClCl) | reverse of the chlorination of the aromatic ring | 30.5 | 30.0 | -22.0 |
| Oc1ccncc1SCCl + hydrogen chloride (Cl) ⇌ CSc1cnccc1O + chlorine (ClCl) | reverse of the chlorination of a saturated carbon | 26.7 | 25.8 | -18.9 |
| CSc1cncc(Cl)c1O + hydrogen chloride (Cl) ⇌ CSc1cnccc1O + chlorine (ClCl) | reverse of the chlorination of the aromatic ring | 26.7 | 26.1 | -19.1 |
| CSc1cncc([N+](=O)[O-])c1O + water (O) ⇌ CSc1cnccc1O + nitric acid (O[N+](=O)[O-]) | reverse of the nitration of the aromatic ring with nitric acid | 27.4 | 25.6 | -18.8 |
| CS(=O)c1cnccc1O + water (O) ⇌ CSc1cnccc1O + hydrogen peroxide (OO) | reverse of the oxidation of the sulfur atom with hydrogen peroxide | 52.7 | 50.5 | -37.0 |
| CSc1c(O)ccnc1[N+](=O)[O-] + water (O) ⇌ CSc1cnccc1O + nitric acid (O[N+](=O)[O-]) | reverse of the nitration of the aromatic ring with nitric acid | 26.6 | 25.0 | -18.4 |
| CCc1nc(N(C)C)oc1Cl + hydrogen chloride (Cl) ⇌ CCc1coc(N(C)C)n1 + chlorine (ClCl) | reverse of the chlorination of the aromatic ring | 26.2 | 25.9 | -19.0 |
| CCc1coc(N(C)CCl)n1 + hydrogen chloride (Cl) ⇌ CCc1coc(N(C)C)n1 + chlorine (ClCl) | reverse of the chlorination of a saturated carbon | 31.9 | 31.0 | -22.7 |
| ethane (CC) + Cc1coc(N(C)C)n1 ⇌ CCc1coc(N(C)C)n1 + methane (C) | reverse of the exchange of groups with methane | -2.5 | -1.7 | 1.3 |
| CCc1nc(N(C)C)oc1[N+](=O)[O-] + water (O) ⇌ CCc1coc(N(C)C)n1 + nitric acid (O[N+](=O)[O-]) | reverse of the nitration of the aromatic ring with nitric acid | 27.7 | 26.5 | -19.5 |
| CC(Cl)c1coc(N(C)C)n1 + hydrogen chloride (Cl) ⇌ CCc1coc(N(C)C)n1 + chlorine (ClCl) | reverse of the chlorination of a saturated carbon | 30.1 | 29.3 | -21.5 |
| CC(C)(C)CCO + O=S(=O)(O)O ⇌ CC(C)(C)CCOS(=O)(=O)O + water (O) | reverse of the hydrolysis of the sulfonate or sulfate | -6.6 | -4.9 | 3.6 |
| neopentane (CC(C)(C)C) + CCOS(=O)(=O)O ⇌ CC(C)(C)CCOS(=O)(=O)O + methane (C) | reverse of the exchange of groups with methane | -1.1 | 0.0 | 0.0 |
| CC(C)(CCl)CCOS(=O)(=O)O + hydrogen chloride (Cl) ⇌ CC(C)(C)CCOS(=O)(=O)O + chlorine (ClCl) | reverse of the chlorination of a saturated carbon | 29.1 | 27.7 | -20.3 |
| CC(C)(C)CC(Cl)OS(=O)(=O)O + hydrogen chloride (Cl) ⇌ CC(C)(C)CCOS(=O)(=O)O + chlorine (ClCl) | reverse of the chlorination of a saturated carbon | 29.2 | 28.0 | -20.5 |
| isobutane (CC(C)C) + CCCOS(=O)(=O)O ⇌ CC(C)(C)CCOS(=O)(=O)O + methane (C) | reverse of the exchange of groups with methane | -3.8 | -1.8 | 1.3 |
| propyne (C#CC) + CC(C)(N)O ⇌ CC#CC(C)(N)O + methane (C) | reverse of the exchange of groups with methane | -1.8 | -1.9 | 1.4 |
| CC=CC(C)(N)O ⇌ CC#CC(C)(N)O + hydrogen ([H][H]) | reverse of the hydrogenation of the C#C bond to C=C | 41.1 | 31.1 | -22.8 |
| CC(N)(O)C#CCCl + hydrogen chloride (Cl) ⇌ CC#CC(C)(N)O + chlorine (ClCl) | reverse of the chlorination of a saturated carbon | 23.9 | 23.1 | -16.9 |
| CC#CC(N)(O)CCl + hydrogen chloride (Cl) ⇌ CC#CC(C)(N)O + chlorine (ClCl) | reverse of the chlorination of a saturated carbon | 28.2 | 27.5 | -20.2 |
| C=C(N)C#CC + water (O) ⇌ CC#CC(C)(N)O | reverse of the loss of water | -9.7 | 1.6 | -1.1 |